# Geometry (computed, isolated molecules, Å, at the energy minimum)

20
C6H8N4O2
H -3.0665 -1.8383 -0.3013
H 0.2579 1.2558 3.2362
N 0.6936 -0.3516 -2.9713
O 1.9910 -0.2076 0.8847
N 2.3954 -0.4462 -1.3011
H -1.7299 1.5377 1.7352
N -2.0574 -0.4709 0.4330
H 1.2962 -0.0301 1.5691
C -0.2011 -0.1697 -2.0007
O -2.2025 -1.4797 -0.5172
H -0.5739 -0.1314 3.0041
N 0.0028 0.5623 2.5456
C 0.1228 -0.1081 -0.6496
H -1.2321 -0.0574 -2.3065
H -0.1614 2.0070 1.0541
C 1.4940 -0.2478 -0.3431
C -0.7470 1.1730 1.4381
C -0.9305 0.1389 0.3565
C 1.9499 -0.4880 -2.5507
H 2.6988 -0.6477 -3.3152
SMILES: NC/C(=N/O)c1cncnc1O

20
C6H8N4O2
H -1.4328 0.8770 -1.5537
N 1.4104 -0.6982 -0.9913
H -1.9529 0.9729 0.3682
O 2.2953 -0.2139 1.4183
H -2.0246 -1.4372 -1.1847
O 1.4958 -1.1444 -2.3109
C 0.0939 0.3655 0.6350
C -0.3252 1.2390 3.1274
C -1.1201 0.8986 1.0544
C 0.2950 -0.1027 -0.7430
H -0.2740 0.3221 -2.7371
N -1.5619 -1.1453 -2.0355
H 2.3153 -0.5364 0.4932
N 0.8810 0.7430 2.8698
C -0.7679 0.0566 -1.8059
H -0.9556 -1.9026 -2.3219
H -0.4849 1.5989 4.1348
H 2.3760 -1.5264 -2.3496
N -1.3560 1.3374 2.2919
C 1.0935 0.2960 1.6407
SMILES: NC/C(=N\O)c1cncnc1O

15
C5H5BrF2O2
H -0.4067 0.1320 1.8348
C 0.6631 -0.8236 0.2319
H 1.9269 -2.4984 0.8073
C -0.9052 1.1525 0.0956
H 0.5030 0.3423 -1.8904
O 0.1915 1.2419 -2.1021
Br -2.5722 0.6182 -2.0368
F 1.9641 -1.0382 2.1758
C -0.2370 0.1989 0.7691
H -1.5858 1.7648 0.6749
F 0.2746 -2.4003 1.9313
O 0.9544 -1.0113 -0.9364
C 1.2703 -1.7664 1.2705
H -1.1470 2.5670 -1.4759
C -0.8940 1.5206 -1.3497
SMILES: O=C(/C=C\[C@@H](O)Br)C(F)F

20
C7H10O2S
C -0.8192 1.2422 -0.0303
C -0.2287 -0.9585 2.7345
H 0.2995 -1.6582 -3.0365
H 0.7590 -0.1209 -3.8135
C 0.6885 0.9637 2.0830
S 1.1186 -0.0765 -1.4274
H -1.8864 1.4488 0.0671
O -1.4773 -0.7740 -1.2392
H -0.9289 0.9105 -2.1544
C 1.0257 -0.8503 -3.0514
C 0.7319 -0.0700 3.0752
H 1.3141 1.8359 2.0161
H -0.5736 -1.8789 3.1663
C -0.6392 0.3542 -1.2637
H -0.2996 2.1863 -0.1861
H -1.3127 -1.2372 -0.4104
O -0.8742 -0.5530 1.6031
H 1.3887 -0.1390 3.9233
H 2.0112 -1.2524 -3.2721
C -0.2976 0.6272 1.2163
SMILES: CS[C@@H](O)Cc1ccco1